Vibrations, computed (isolated molecules, harmonic)

CC(=O)O[C@H]1C[C@H]1/C=C/Cc1ccccc1, C14H16O2

Harmonic vibrations (cm^-1): 16, 47, 51, 63, 96, 123, 126, 144, 159, 210, 262, 292, 336, 357, 396, 407, 409, 488, 526, 579, 603, 620, 628, 689, 711, 766, 789, 799, 816, 847, 859, 867, 914, 936, 962, 975, 983, 987, 1005, 1019, 1026, 1049, 1056, 1058, 1071, 1083, 1108, 1119, 1135, 1172, 1181, 1195, 1199, 1229, 1237, 1267, 1309, 1331, 1339, 1353, 1367, 1390, 1410, 1424, 1478, 1481, 1487, 1488, 1497, 1532, 1632, 1651, 1716, 1808, 3036, 3062, 3090, 3137, 3145, 3150, 3153, 3167, 3173, 3176, 3180, 3186, 3192, 3194, 3206, 3245
Zero-point energy: 701.2 kJ/mol
Entropy at 298.15 K (vibrations below 60 cm^-1 counted as 60): 520.6 J/(mol K)
Rotational constants (GHz): 0.906, 0.374, 0.318

CC(=O)O[C@H]1C[C@H]1/C=C\Cc1ccccc1, C14H16O2

Harmonic vibrations (cm^-1): 15, 24, 44, 48, 63, 90, 115, 151, 190, 204, 248, 296, 356, 368, 411, 430, 434, 490, 542, 565, 605, 624, 628, 680, 713, 756, 765, 791, 831, 844, 860, 865, 923, 931, 940, 983, 992, 998, 1010, 1017, 1026, 1048, 1050, 1054, 1073, 1075, 1102, 1123, 1154, 1171, 1174, 1201, 1222, 1224, 1236, 1278, 1289, 1309, 1338, 1349, 1367, 1399, 1417, 1458, 1480, 1484, 1487, 1491, 1494, 1533, 1633, 1652, 1709, 1805, 3045, 3066, 3090, 3141, 3146, 3150, 3166, 3168, 3179, 3182, 3187, 3188, 3195, 3200, 3205, 3246
Zero-point energy: 701.6 kJ/mol
Entropy at 298.15 K (vibrations below 60 cm^-1 counted as 60): 526.7 J/(mol K)
Rotational constants (GHz): 0.867, 0.316, 0.255

CC(=O)O[C@H]1C[C@@H]1/C=C\Cc1ccccc1, C14H16O2

Harmonic vibrations (cm^-1): 10, 36, 46, 68, 74, 83, 107, 135, 177, 220, 239, 285, 350, 372, 413, 429, 442, 470, 473, 584, 603, 626, 633, 656, 711, 734, 742, 818, 828, 836, 864, 905, 925, 948, 967, 976, 988, 992, 1005, 1018, 1024, 1037, 1052, 1060, 1071, 1094, 1099, 1102, 1139, 1171, 1180, 1201, 1216, 1238, 1244, 1262, 1286, 1313, 1324, 1348, 1375, 1400, 1412, 1444, 1480, 1482, 1488, 1489, 1498, 1532, 1630, 1651, 1689, 1796, 3037, 3061, 3078, 3140, 3144, 3145, 3154, 3171, 3172, 3177, 3179, 3186, 3192, 3204, 3207, 3242
Zero-point energy: 700.5 kJ/mol
Entropy at 298.15 K (vibrations below 60 cm^-1 counted as 60): 526.0 J/(mol K)
Rotational constants (GHz): 0.653, 0.478, 0.355

OB(O)[C@]12CNCC[C@H]1C[C@H](/N=C/c1ncsn1)CN2, C11H18BN5O2S

Harmonic vibrations (cm^-1): 22, 34, 46, 78, 95, 106, 120, 130, 173, 179, 221, 261, 268, 300, 325, 335, 382, 386, 414, 418, 464, 481, 496, 514, 528, 557, 569, 577, 650, 673, 686, 701, 734, 753, 799, 828, 833, 840, 849, 856, 880, 888, 908, 924, 944, 957, 974, 976, 1011, 1030, 1040, 1062, 1066, 1075, 1105, 1122, 1133, 1139, 1154, 1168, 1187, 1220, 1234, 1259, 1277, 1294, 1306, 1321, 1337, 1339, 1346, 1355, 1364, 1369, 1381, 1393, 1402, 1412, 1427, 1442, 1446, 1474, 1480, 1487, 1490, 1494, 1497, 1502, 1512, 1704, 2939, 2952, 2973, 3025, 3030, 3035, 3037, 3050, 3075, 3076, 3082, 3088, 3090, 3232, 3501, 3539, 3722, 3849
Zero-point energy: 821.1 kJ/mol
Entropy at 298.15 K (vibrations below 60 cm^-1 counted as 60): 568.6 J/(mol K)
Rotational constants (GHz): 0.720, 0.124, 0.115